Effects of one substituent (calculated, isolated molecules, 298.15 K, ±0.5 kcal/mol)

Bond dissociation enthalpy:

substituent	molecule	product	bond dissociation enthalpy (kcal/mol)
carboxy	CS(=O)(=O)N1CCC(C(=O)O)CC1	CS(=O)(=O)N1CC[C](C(=O)O)CC1 + [H]	91.2
methoxycarbonyl	COC(=O)C1CCN(S(C)(=O)=O)CC1	COC(=O)[C]1CCN(S(C)(=O)=O)CC1 + [H]	91.5
mercapto	CS(=O)(=O)N1CCC(S)CC1	CS(=O)(=O)N1CC[C](S)CC1 + [H]	93.5
methoxy	COC1CCN(S(C)(=O)=O)CC1	CO[C]1CCN(S(C)(=O)=O)CC1 + [H]	95.7
hydroxy	CS(=O)(=O)N1CCC(O)CC1	CS(=O)(=O)N1CC[C](O)CC1 + [H]	95.9

substituent	molecule	product	bond dissociation enthalpy (kcal/mol)
allyl	C=CCNC(=O)N[SiH3]	C=CCNC(=O)[N][SiH3] + [H]	110.1
trimethylsilyl	C[Si](C)(C)NC(=O)N[SiH3]	C[Si](C)(C)NC(=O)[N][SiH3] + [H]	110.2
H	NC(=O)N[SiH3]	NC(=O)[N][SiH3] + [H]	110.3
hydroxymethyl	O=C(N[SiH3])NCO	O=C([N][SiH3])NCO + [H]	111.0
cyclopropyl	O=C(N[SiH3])NC1CC1	O=C([N][SiH3])NC1CC1 + [H]	111.3

Proton affinity:

substituent	molecule	product	proton affinity (kcal/mol)
hydroxy	CC(=O)COC(=O)NCO	CC(=O)C[OH+]C(=O)NCO	189.3
methyl	CCNC(=O)OCC(C)=O	CCNC(=O)[OH+]CC(C)=O	193.1
ethyl	CCCNC(=O)OCC(C)=O	CCCNC(=O)[OH+]CC(C)=O	193.3
phenyl	CC(=O)COC(=O)NCc1ccccc1	CC(=O)C[OH+]C(=O)NCc1ccccc1	193.5
tert-butyl	CC(=O)COC(=O)NCC(C)(C)C	CC(=O)C[OH+]C(=O)NCC(C)(C)C	193.7